Bond dissociation enthalpies, computed (gas phase, 298.15 K, from a machine-learned potential, ±0.5 kcal/mol):

N#Cc1cocc1Cl

bond,radicals formed,bond dissociation enthalpy (kcal/mol)
C-C,[C]#N + Clc1[c]coc1,140.0
C-Cl,N#Cc1[c]coc1 + [Cl],100.7
C-H,N#Cc1[c]occ1Cl + [H],121.3
C-H,N#Cc1co[c]c1Cl + [H],122.5

C=CCOC(C=C)CC(C)=O

bond,radicals formed,bond dissociation enthalpy (kcal/mol)
C-C,[CH]=C + [CH2]OC(C=C)CC(C)=O,97.2
C-O,[CH2]C=C + C=CC([O])CC(C)=O,71.5
C-O,C=CC[O] + C=C[CH]CC(C)=O,73.1
C-C,C=CCO[CH]CC(C)=O + [CH]=C,97.0
C-C,C=C[CH]OCC=C + [CH2]C(C)=O,66.5
C-C,[CH2]C(C=C)OCC=C + C[C]=O,84.7
C-C,C=CCOC(C=C)C[C]=O + [CH3],84.4
C-H,[CH]=CCOC(C=C)CC(C)=O + [H],110.6
C-H,C=[C]COC(C=C)CC(C)=O + [H],109.0
C-H,C=C[CH]OC(C=C)CC(C)=O + [H],81.5
C-H,C=CCO[C](C=C)CC(C)=O + [H],83.7
C-H,C=[C]C(CC(C)=O)OCC=C + [H],108.6
C-H,[CH]=CC(CC(C)=O)OCC=C + [H],111.4
C-H,C=CCOC([CH]C(C)=O)C=C + [H],93.6
C-H,[CH2]C(=O)CC(C=C)OCC=C + [H],95.9

C=CCc1cc(CO)no1

bond,radicals formed,bond dissociation enthalpy (kcal/mol)
C-C,[CH]=C + [CH2]c1cc(CO)no1,88.2
C-C,[CH2]C=C + OCc1c[c]on1,96.7
C-C,C=CCc1c[c]no1 + [CH2]O,104.5
C-O,[CH2]c1cc(CC=C)on1 + [OH],84.5
C-H,[CH]=CCc1cc(CO)no1 + [H],112.1
C-H,C=[C]Cc1cc(CO)no1 + [H],109.2
C-H,C=C[CH]c1cc(CO)no1 + [H],78.4
C-H,C=CCc1[c]c(CO)no1 + [H],121.6
C-H,C=CCc1cc([CH]O)no1 + [H],83.0
O-H,C=CCc1cc(C[O])no1 + [H],106.1